Electron affinities of radicals (computed, isolated molecules, 298.15 K, ±0.6 kcal/mol):

radical	anion	electron affinity (kcal/mol)
[CH2]C(=O)Nc1cc(=O)c2ccccc2o1	[CH2-]C(=O)Nc1cc(=O)c2ccccc2o1	57.0
CC(=O)[N]c1cc(=O)c2ccccc2o1	CC(=O)[N-]c1cc(=O)c2ccccc2o1	78.8
O=C(C=CC(O)[S])c1ccco1	O=C(C=CC(O)[S-])c1ccco1	66.4
[NH]c1ccc(C2C=C2c2ccc(Cl)cc2)cc1	[NH-]c1ccc(C2C=C2c2ccc(Cl)cc2)cc1	38.9
[O]CCc1cncnc1	[O-]CCc1cncnc1	56.0